Tautomeric equilibria, calculated (gas phase, 298.15 K, machine-learned potential, ±0.02 eV)

tautomer A: tautomer B, ΔH (A to B) (eV), ΔG (A to B) (eV), B at equilibrium (%)
O=C1N=C(O)CC1c1ccco1: O=C1CC(c2ccco2)C(=O)N1, -0.676, -0.687, >99
O=C1CC(c2ccco2)C(O)=N1: O=C1CC(c2ccco2)C(=O)N1, -0.698, -0.702, >99
O=C1NC(O)=CC1c1ccco1: O=C1CC(c2ccco2)C(=O)N1, -1.052, -1.039, >99
Oc1cc(-c2ccco2)c(O)[nH]1: O=C1CC(c2ccco2)C(=O)N1, -1.255, -1.235, >99
CC(O)=CNC(=O)OCO: CC(=O)CNC(=O)OCO, -0.391, -0.405, >99
CC(=O)CN=C(O)OCO: CC(=O)CNC(=O)OCO, -0.817, -0.886, >99
C=C(O)CN=C(O)OCO: CC(=O)CNC(=O)OCO, -1.365, -1.415, >99
CC(O)=CN=C(O)OCO: CC(=O)CNC(=O)OCO, -1.023, -1.068, >99
COC(O)=c1c(S(N)(=O)=O)ccnc1=C=NO: COC(=O)c1c(S(N)(=O)=O)ccnc1C=NO, -2.685, -2.646, >99
COC(=O)C1C(=CN=O)N=CC=C1S(N)(=O)=O: COC(=O)c1c(S(N)(=O)=O)ccnc1C=NO, -1.800, -1.755, >99
COC(=O)C1C(=C=NO)N=CC=C1S(N)(=O)=O: COC(=O)c1c(S(N)(=O)=O)ccnc1C=NO, -2.015, -1.976, >99
COC(O)=c1c(S(N)(=O)=O)ccnc1=CN=O: COC(=O)c1c(S(N)(=O)=O)ccnc1C=NO, -2.405, -2.396, >99